# Geometry, computed (gas phase, Å, at the energy minimum)

13
C4H7BrSi
H 1.50 1.83 -2.39
C 0.12 0.07 0.97
H 2.68 0.37 -0.89
C 0.18 1.16 -0.06
H -0.81 1.34 -0.48
H 0.83 -0.47 -2.18
H 0.98 -0.04 1.63
H 0.53 2.09 0.40
C -0.87 -0.77 1.11
Br -1.93 -3.22 0.24
H -2.72 -1.46 1.87
Si 1.36 0.70 -1.45
C -1.87 -1.60 1.22
SMILES: [SiH3]CC=C=CBr

48
C18H25N3OSi
H -0.28 -6.59 -3.18
H -1.10 -2.89 0.75
N -1.02 -0.31 0.05
H -1.58 -7.31 -0.40
H -2.66 -0.94 -1.01
H 0.17 1.46 1.12
C 2.51 5.40 2.69
H -1.76 -5.71 -3.60
C 2.01 5.96 1.54
H -1.20 -1.83 -2.81
H 3.43 7.23 3.33
H 1.37 -4.28 -1.05
C 0.11 3.15 -0.02
H -0.33 5.69 -2.19
H 0.04 -2.23 -1.60
C -1.79 -3.41 -1.27
C 0.92 3.86 0.92
N -0.16 1.81 0.24
C 3.36 6.19 3.64
H -2.15 -6.01 0.65
H -0.19 -4.90 -3.67
H 4.37 5.78 3.69
H 1.25 2.27 2.38
H -0.23 -0.61 0.60
C -1.03 -2.15 -1.78
H 0.65 -4.67 0.52
H -3.02 -6.39 -0.83
C -1.95 -2.67 0.09
C 2.21 4.05 2.97
C -0.34 3.81 -1.14
N 0.76 5.87 -0.48
C 1.21 5.22 0.64
H 2.60 3.60 3.87
C 0.03 5.16 -1.30
O -1.64 1.29 -1.44
C 0.72 -4.99 -0.53
H 2.94 6.16 4.65
C -1.72 -1.36 -0.66
H -2.88 -2.79 0.65
H -2.77 -3.46 -1.76
Si -0.97 -5.09 -1.33
H 1.20 -5.96 -0.54
C -0.99 0.96 -0.48
C 1.44 3.30 2.11
C -2.03 -6.32 -0.39
H -0.95 3.32 -1.87
H 2.20 6.99 1.29
C -0.78 -5.62 -3.11
SMILES: Cc1ccc2c(NC(=O)N[C@@H]3C[C@H]([Si](C)(C)C)C3)ccnc2c1

48
C18H25N3OSi
C -1.99 1.46 5.86
C -1.94 0.52 2.97
H -2.92 2.01 5.68
H -2.18 -0.38 0.97
H -1.77 -1.62 2.17
C -0.20 -0.04 1.83
C 2.05 2.46 -2.61
H -1.16 2.15 5.67
H 2.26 3.46 -2.26
H -0.94 2.01 1.69
C 1.55 -0.07 -3.52
C 1.66 0.14 -2.11
H -0.01 1.76 3.18
H 0.12 0.73 -0.10
N 0.47 0.06 0.55
C -0.68 1.28 2.46
C 1.92 1.42 -1.67
H 0.59 -0.32 4.96
C 1.39 -0.36 -6.33
C 1.18 -1.47 -5.46
H -3.33 -1.53 6.10
C -1.64 -0.58 1.90
C 1.31 -0.56 -7.81
N 1.55 -0.96 -1.26
C 1.25 -1.33 -4.10
H -0.17 -1.84 4.48
H 1.06 -2.18 -3.47
H -3.29 -2.06 4.42
H 2.06 1.63 -0.62
N 1.98 2.31 -3.91
H 2.05 -1.28 -8.15
O 1.27 -2.07 0.68
C 1.10 -1.04 0.05
Si -1.88 -0.04 4.76
H 0.95 -2.43 -5.89
H -0.27 -1.29 6.15
C 1.73 1.05 -4.37
H 0.45 -0.60 2.50
H 1.81 1.74 -6.39
H 1.48 0.38 -8.34
H 1.87 -1.85 -1.60
C -0.28 -0.96 5.11
H -1.96 1.18 6.91
C -3.33 -1.18 5.07
C 1.65 0.86 -5.77
H 0.33 -0.94 -8.10
H -2.87 1.06 2.82
H -4.27 -0.67 4.89
SMILES: Cc1ccc2c(NC(=O)N[C@@H]3C[C@@H]([Si](C)(C)C)C3)ccnc2c1